Computed geometry and vibrations of CO[C@]1(/C(C[Si](C)(C)C)=N\O)SCN[C@H]1SC, C10H22N2O2S2Si (gas phase, Å, at the energy minimum)

Harmonic vibrations (cm^-1): 22, 32, 42, 70, 83, 96, 113, 120, 137, 141, 150, 153, 163, 168, 176, 188, 200, 201, 212, 225, 235, 239, 283, 287, 303, 337, 353, 414, 422, 472, 495, 546, 594, 616, 645, 660, 680, 688, 702, 713, 722, 732, 744, 775, 784, 814, 855, 863, 875, 882, 937, 959, 963, 981, 1004, 1020, 1035, 1060, 1138, 1147, 1173, 1178, 1184, 1196, 1234, 1237, 1281, 1284, 1287, 1292, 1304, 1336, 1358, 1389, 1430, 1455, 1461, 1463, 1467, 1469, 1472, 1475, 1480, 1483, 1491, 1503, 1506, 1513, 1678, 3006, 3012, 3023, 3026, 3026, 3048, 3064, 3079, 3082, 3102, 3103, 3106, 3107, 3123, 3128, 3136, 3142, 3148, 3148, 3152, 3507, 3833
Zero-point energy: 8.669 eV
Entropy at 298.15 K (vibrations below 60 cm^-1 counted as 60): 657.4 J/(mol K)
Rotational constants (GHz): 0.500, 0.260, 0.241

39
C10H22N2O2S2Si
H -2.5920 -2.6161 -2.0487
N 3.1819 0.1331 2.1790
C 2.2795 0.3888 3.2752
C 2.0872 -2.6084 -0.3407
H 1.6344 -2.0720 -1.1707
C 1.2415 3.1620 0.2013
H -4.4024 0.2373 0.4908
H -1.5442 -2.7404 -0.6344
H 2.0162 -0.5418 3.7721
H 1.6525 0.4036 -2.7104
S 1.6185 -1.8627 1.2327
H -3.1067 1.6871 -1.9353
C -4.0156 -0.7057 0.1008
H -1.9148 0.8387 -2.9235
S 0.6997 1.0992 2.5928
H 1.9339 3.9732 -0.0005
H -0.9420 -1.9845 -2.1117
H -3.8530 -1.3743 0.9477
H -3.6029 0.3092 -2.9136
H 2.7187 1.0791 3.9878
H 3.1691 -2.6332 -0.4474
O 1.7162 0.5510 -1.7638
C 2.3813 -0.2256 1.0248
C -1.8186 -2.1013 -1.4759
H -1.1908 -0.3612 1.2358
H 0.6021 3.0071 -0.6706
H -1.6147 1.2488 0.7378
H -4.7916 -1.1472 -0.5267
O 2.0313 2.0172 0.4614
H 3.6598 0.9953 1.9403
H 1.7068 -3.6272 -0.3218
C 1.3080 0.8819 0.8764
Si -2.4368 -0.4462 -0.8707
C 0.1911 0.5062 -0.0996
N 0.3829 0.3562 -1.3584
H 2.9972 -0.2424 0.1303
C -1.2178 0.2971 0.3632
H 0.6288 3.4130 1.0706
C -2.7946 0.7051 -2.2961